Reaction thermochemistry (calculated, gas phase, 298.15 K, machine-learned potential, ±3 kJ/mol)

reaction: reaction enthalpy (kJ/mol)
CC(=O)NCC=CC(=O)CBr + [H][H] = CC(=O)NCC=CC(O)CBr: -61.6
CC(=O)NCC=CC(=O)CBr + Br = CC(=O)NCCC(Br)C(=O)CBr: -70.4
CC(=O)NCC=CC(=O)CBr + C = C=CCNC(C)=O + CC(=O)CBr: 25.4
CC(=O)NCC=CC(=O)CBr + CO = COC(O)(C=CCNC(C)=O)CBr: -37.6
CC(=O)NCC=CC(=O)CBr + C=CC=C = CC(=O)NCC1CC=CCC1C(=O)CBr: -172.8
CC(=O)NCC=CC(=O)CBr + C#N = CC(=O)NCC=CC(O)(C#N)CBr: -39.0
CC(=O)NCC=CC(=O)CBr + ClCl = O=C(C=CCNC(=O)CCl)CBr + Cl: -109.6
CC(=O)NCC=CC(=O)CBr + ClCl = CC(=O)NCC=CC(=O)C(Cl)Br + Cl: -105.2
CC(=O)NCC=CC(=O)CC#N + C = CC=CCNC(C)=O + N#CCC=O: 47.7
CC(=O)NCC=CC(=O)CC#N + ClCl = CC(=O)NCC=CC(=O)C(Cl)C#N + Cl: -82.1
CC(=O)NCC=CC(=O)CC#N + C = C#N + CCC(=O)C=CCNC(C)=O: 26.4
CC(=O)NCC=CC(=O)CC#N + O = CC(=O)NCC=CC(=O)CC(N)=O: -84.9
CC(=O)NCC=CC(=O)CC#N + [H][H] = CC(=O)NCCCC(=O)CC#N: -128.1
CC(=O)NCC=CC(=O)CC#N + BrBr = CC(=O)NCC(Br)C(Br)C(=O)CC#N: -125.7
CC(=O)NCC=CC(=O)CC#N + C=CC=C = CC(=O)NCC1CC=CCC1C(=O)CC#N: -171.4
CC(=O)NCC=CC(=O)CC#N + Cl = CC(=O)NCCC(Cl)C(=O)CC#N: -66.5
CC(=O)NCC=CC(=O)CC(C)(C)C + O = CC(=O)NCCC(O)C(=O)CC(C)(C)C: -56.3
CC(=O)NCC=CC(=O)CC(C)(C)C + O = CC(=O)NCC=CC(O)(O)CC(C)(C)C: -3.5
CC(=O)NCC=CC(=O)CC(C)(C)C + ClCl = CC(C)(C)CC(=O)C=CCNC(=O)CCl + Cl: -111.4
CC(=O)NCC=CC(=O)CC(C)(C)C + O = CC(=O)NCC(O)CC(=O)CC(C)(C)C: -58.1
CC(=O)NCC=CC(=O)CC(C)(C)C + C = CC=CC(=O)CC(C)(C)C + CNC(C)=O: 14.2
CC(=O)NCC=CC(=O)CC(C)(C)C + Cl = CC(=O)NCCC(Cl)C(=O)CC(C)(C)C: -65.8
CC(=O)NCC=CC(=O)CC(C)(C)C + Cl = CC(=O)NCC(Cl)CC(=O)CC(C)(C)C: -79.1
CC(=O)NCC=CC(=O)CC(C)(C)C + [H][H] = CC(=O)NCCCC(=O)CC(C)(C)C: -121.8
CC(=O)NCC=CC(=O)CC(C)C + Cl = CC(=O)NCCC(Cl)C(=O)CC(C)C: -57.9
CC(=O)NCC=CC(=O)CC(C)C + ClCl = CC(=O)NCC=CC(=O)CC(C)(C)Cl + Cl: -133.8
CC(=O)NCC=CC(=O)CC(C)C + NO = CC(=O)NCC=CC(CC(C)C)=NO + O: -50.4
CC(=O)NCC=CC(=O)CC(C)C + [H][H] = CC(=O)NCC=CC(O)CC(C)C: -48.0
CC(=O)NCC=CC(=O)CC(C)C + [H][H] = CC(=O)NCCCC(=O)CC(C)C: -127.5
CC(=O)NCC=CC(=O)CC(C)C + C = CC + CC(C)CC(=O)C=CCNC=O: 39.0
CC(=O)NCC=CC(=O)CC(C)C + O = CC(=O)NCCC(O)C(=O)CC(C)C: -45.9
CC(=O)NCC=CC(=O)CC(N)=O + O = CC(=O)O + NCC=CC(=O)CC(N)=O: 21.0
CC(=O)NCC=CC(=O)CC(N)=O + C=CC=C = CC(=O)NCC1CC=CCC1C(=O)CC(N)=O: -174.7
CC(=O)NCC=CC(=O)CC(N)=O + O = CC(=O)NCC=CC(=O)CC(=O)O + N: 12.7
CC(=O)NCC=CC(=O)CC(N)=O + Br = CC(=O)NCCC(Br)C(=O)CC(N)=O: -68.8
CC(=O)NCC=CC(=O)CC(N)=O + CO = COC(O)(C=CCNC(C)=O)CC(N)=O: -29.7
CC(=O)NCC=CC(=O)CC(N)=O + NO = CC(=O)NCC=CC(CC(N)=O)=NO + O: -55.1
CC(=O)NCC=CC(=O)CC(N)=O + [H][H] = CC(=O)NCCCC(=O)CC(N)=O: -124.1
CC(=O)NCC=CC(=O)CC(N)=O + Cl = CC(=O)NCC(Cl)CC(=O)CC(N)=O: -65.8
CC(=O)NCC=CC(=O)CCO + Cl = CC(=O)NCC(Cl)CC(=O)CCO: -74.7
CC(=O)NCC=CC(=O)CCO + ClCl = CC(=O)NCC=CC(=O)CC(O)Cl + Cl: -140.5
CC(=O)NCC=CC(=O)CCO = CC(=O)NCC=CC(=O)CC=O + [H][H]: 86.8
CC(=O)NCC=CC(=O)CCO + O = CC(=O)NCC(O)CC(=O)CCO: -58.8
CC(=O)NCC=CC(=O)CCO + C=CC=C = CC(=O)NCC1CC=CCC1C(=O)CCO: -159.1
CC(=O)NCC=CC(=O)CCO + CN = CN=C(C=CCNC(C)=O)CCO + O: -4.4
CC(=O)NCC=CC(=O)CCO + O = CC(=O)NCC=CC(O)(O)CCO: -6.5
CC(=O)NCC=CC(=O)CCO + Br = CC(=O)NCC(Br)CC(=O)CCO: -71.8
CC(=O)NCC=CC(=O)CCc1ccccc1 + C#N = CC(=O)NCC=CC(O)(C#N)CCc1ccccc1: -26.1
CC(=O)NCC=CC(=O)CCc1ccccc1 + BrBr = CC(=O)NCC(Br)C(Br)C(=O)CCc1ccccc1: -109.4
CC(=O)NCC=CC(=O)CCc1ccccc1 + ClCl = CC(=O)NCC=CC(=O)CCc1cccc(Cl)c1 + Cl: -127.1
CC(=O)NCC=CC(=O)CCc1ccccc1 + C = C=CC(=O)CCc1ccccc1 + CCNC(C)=O: 24.7
CC(=O)NCC=CC(=O)CCc1ccccc1 + O[N+](=O)[O-] = CC(=O)NCC=CC(=O)CCc1ccccc1[N+](=O)[O-] + O: -122.9
CC(=O)NCC=CC(=O)CCc1ccccc1 + O = CC(=O)NCC=CC(O)(O)CCc1ccccc1: -21.0
CC(=O)NCC=CC(=O)CCc1ccccc1 + Cl = CC(=O)NCCC(Cl)C(=O)CCc1ccccc1: -48.0
CC(=O)NCC=CC(=O)CCc1ccccc1 + NO = CC(=O)NCC=CC(CCc1ccccc1)=NO + O: -47.0
CC(=O)NCC=CC(=O)CCl + ClCl = CC(=O)NC(Cl)C=CC(=O)CCl + Cl: -124.0
CC(=O)NCC=CC(=O)CCl + O = CC(=O)NCC(O)CC(=O)CCl: -65.9
CC(=O)NCC=CC(=O)CCl + CO = COC(O)(C=CCNC(C)=O)CCl: -36.2
CC(=O)NCC=CC(=O)CCl + O = CC(=O)NCC=CC(=O)CO + Cl: 3.9
CC(=O)NCC=CC(=O)CCl + C = CC=CC(=O)CCl + CNC(C)=O: 12.5
CC(=O)NCC=CC(=O)CCl + C=CC=C = CC(=O)NCC1CC=CCC1C(=O)CCl: -170.9
CC(=O)NCC=CC(=O)CCl + ClCl = CC(=O)NCC=CC(=O)C(Cl)Cl + Cl: -107.4
CC(=O)NCC=CC(=O)CCl + O = CC(=O)NCCC(O)C(=O)CCl: -58.9
CC(=O)NCC=CC(=O)CF + Br = CC(=O)NCCC(Br)C(=O)CF: -74.1
CC(=O)NCC=CC(=O)CF + Br = CC(=O)NCC(Br)CC(=O)CF: -87.4
CC(=O)NCC=CC(=O)CF + Cl = CC(=O)NCCC(Cl)C(=O)CF: -52.0
CC(=O)NCC=CC(=O)CF + C = CC=CC(=O)CF + CNC(C)=O: 13.4
CC(=O)NCC=CC(=O)CF + ClCl = CC(=O)NCC=CC(=O)C(F)Cl + Cl: -117.8
CC(=O)NCC=CC(=O)CF + O = CC(=O)O + NCC=CC(=O)CF: 21.8
CC(=O)NCC=CC(=O)CF + C#N = CC(=O)NCC=CC(O)(C#N)CF: -43.3
CC(=O)NCC=CC(=O)CF + O = CC(=O)NCC(O)CC(=O)CF: -58.8
CC(=O)NCC=CC(=O)CN + CN = CN=C(C=CCNC(C)=O)CN + O: 0.2
CC(=O)NCC=CC(=O)CN + O = CC(=O)NCC(O)CC(=O)CN: -54.9
CC(=O)NCC=CC(=O)CN + C = C=CC(=O)CN + CCNC(C)=O: 21.9
CC(=O)NCC=CC(=O)CN + CO = COC(O)(C=CCNC(C)=O)CN: -43.8
CC(=O)NCC=CC(=O)CN + C = CC=CC(=O)CN + CNC(C)=O: 14.0
CC(=O)NCC=CC(=O)CN + O = CC(=O)O + NCC=CC(=O)CN: 21.6
CC(=O)NCC=CC(=O)CN + C#N = CC(=O)NCC=CC(O)(C#N)CN: -46.7
CC(=O)NCC=CC(=O)CN + NO = CC(=O)NCC=CC(CN)=NO + O: -43.4
CC(=O)NCC=CC(=O)CN(C)C + BrBr = CC(=O)NCC(Br)C(Br)C(=O)CN(C)C: -109.5
CC(=O)NCC=CC(=O)CN(C)C + C = CC(=O)NCC=CC=O + CCN(C)C: 33.4
CC(=O)NCC=CC(=O)CN(C)C + O = CC(=O)NCC(O)CC(=O)CN(C)C: -55.6
CC(=O)NCC=CC(=O)CN(C)C + [H][H] = CC(=O)NCC=CC(O)CN(C)C: -62.1
CC(=O)NCC=CC(=O)CN(C)C + ClCl = CC(=O)NCC=CC(=O)C(Cl)N(C)C + Cl: -136.4
CC(=O)NCC=CC(=O)CN(C)C + ClCl = CN(C)CC(=O)C=CCNC(=O)CCl + Cl: -113.9
CC(=O)NCC=CC(=O)CN(C)C + [H][H] = CC(=O)NCCCC(=O)CN(C)C: -120.9
CC(=O)NCC=CC(=O)CN(C)C + CN = CN=C(C=CCNC(C)=O)CN(C)C + O: -1.8
CC(=O)NCC=CC(=O)CO + CO = COC(O)(C=CCNC(C)=O)CO: -19.5
CC(=O)NCC=CC(=O)CO + [H][H] = CC(=O)NCC=CC(O)CO: -51.0
CC(=O)NCC=CC(=O)CO + CN = CN=C(C=CCNC(C)=O)CO + O: -5.4
CC(=O)NCC=CC(=O)CO + O = CC(=O)NCC=CC(O)(O)CO: -16.4
CC(=O)NCC=CC(=O)CO + Br = CC(=O)NCCC(Br)C(=O)CO: -56.8
CC(=O)NCC=CC(=O)CO + [H][H] = CC(=O)NCCCC(=O)CO: -121.5
CC(=O)NCC=CC(=O)CO + O = CC(=O)NCC(O)CC(=O)CO: -51.3
CC(=O)NCC=CC(=O)CO + O = CC(=O)O + NCC=CC(=O)CO: 20.2